Isomers (calculated, gas phase, 298.15 K):

**C8H21BClN3O2Si (±0.3 kcal/mol)**

isomer	relative enthalpy (kcal/mol)
C[Si](C)(C)[C@@]1(B(O)OCN)NC[C@@H](Cl)CN1	0.9
C[Si](C)(C)[C@@]1(B(O)OCN)NC[C@H](Cl)CN1	0.0

**C14H14N2O3 (±0.8 kcal/mol)**

isomer	relative enthalpy (kcal/mol)
C#C[C@H](OCC)c1c(C#N)ccc(O)c1NC(C)=O	49.7
CC(=O)Nc1cccc(Oc2ccnc(CO)c2)c1	10.7
NC(=O)[C@H](O)c1ccc([C@H](O)c2ccccc2)cn1	0.0
C[C@](Oc1nccc2ccccc12)(C(N)=O)[C@@H]1CO1	23.3

**C3H5BrO (±0.2 kcal/mol)**

isomer	relative enthalpy (kcal/mol)
OC/C=C/Br	0.0
Br[C@H]1CCO1	5.4

**C10H8FNO3 (±0.2 kcal/mol)**

isomer	relative enthalpy (kcal/mol)
O=C(O)CC(=O)/N=C\c1ccc(F)cc1	3.8
O=C(O)CC(=O)/N=C/c1ccc(F)cc1	0.0